**Isomers, calculated (gas phase, 298.15 K)**

C11H14N2O2S (±3 kJ/mol)

| isomer | relative enthalpy (kJ/mol) |
| --- | --- |
| O=[N+]([O-])[C@@]1(CCc2ccccc2)CCSN1 | 135 |
| C(=N\[C@@H]1CCCOC1)/[C@@H]1CSc2ncoc21 | 31 |
| C(=N\[C@@H]1COCc2ocnc21)/[C@H]1CCCS1 | 0 |

C10H10O (±2 kJ/mol)

| isomer | relative enthalpy (kJ/mol) |
| --- | --- |
| C1=C(c2ccco2)[C@@H]1C1CC1 | 136 |
| COc1ccc(C2C=C2)cc1 | 47 |
| CO[C@@H]1C=C1c1ccccc1 | 27 |
| OCC1=C[C@@H]1c1ccccc1 | 11 |
| OC[C@@H]1C=C1c1ccccc1 | 0 |

C7H12O (±1.5 kJ/mol)

| isomer | relative enthalpy (kJ/mol) |
| --- | --- |
| CC#CCCCOC | 118 |
| CC#CCCCCO | 78 |
| O=CCCCC1CC1 | 24 |
| O=CCCC1CCC1 | 15 |
| C=CCCCCC=O | 0 |

C9H16N4OS (±3 kJ/mol)

| isomer | relative enthalpy (kJ/mol) |
| --- | --- |
| C#C[C@@H]1NS[C@H]2N[C@@H](OC)CC[C@@]12NN | 255 |
| CSc1nc2c(o1)[C@@](NN)(C(C)(C)C)N2 | 251 |
| OCN(C[C@@H]1CCCCS1)c1c[nH]nn1 | 0 |

C14H19NO (±3 kJ/mol)

| isomer | relative enthalpy (kJ/mol) |
| --- | --- |
| c1ccc(CO[C@@H]2CCN[C@@H]3CC[C@@H]32)cc1 | 88 |
| C=CO[C@@H](/C=C/c1ccc(N)cc1)C(C)C | 67 |
| Cc1ccc([C@@H]2CC[C@H](N(C)C)C2=O)cc1 | 0 |

C7H12N2O3 (±0.9 kJ/mol)

| isomer | relative enthalpy (kJ/mol) |
| --- | --- |
| COC[C@@H]1C(=O)NC(=O)[C@@H]1CN | 11 |
| COC[C@@H]1C(=O)NC(=O)[C@H]1CN | 0 |